**Vibrations (computed, isolated molecules, harmonic)**

**CO[C@H]1CN[C@@H](C(=O)Cc2c[nH]cn2)NC1, C10H16N4O2**

Frequencies (harmonic, cm-1): 16, 32, 47, 56, 66, 115, 177, 186, 188, 224, 261, 274, 324, 332, 336, 411, 418, 519, 528, 550, 568, 654, 686, 697, 730, 779, 787, 800, 837, 840, 861, 907, 915, 945, 949, 977, 985, 999, 1031, 1089, 1096, 1102, 1138, 1139, 1145, 1153, 1186, 1192, 1214, 1232, 1233, 1243, 1248, 1301, 1330, 1346, 1364, 1375, 1378, 1386, 1399, 1423, 1450, 1473, 1474, 1482, 1490, 1491, 1509, 1515, 1519, 1532, 1611, 1777, 2984, 3001, 3020, 3031, 3035, 3041, 3060, 3066, 3097, 3109, 3139, 3263, 3311, 3481, 3517, 3683
Zero-point energy: 711 kJ/mol
Entropy at 298.15 K (vibrations below 60 cm^-1 counted as 60): 520.7 J/(mol K)
Rotational constants (GHz): 1.552, 0.209, 0.207

**CO[C@H]1CN[C@H](C(=O)Cc2c[nH]cn2)NC1, C10H16N4O2**

Frequencies (harmonic, cm-1): 11, 33, 46, 56, 72, 120, 158, 186, 215, 227, 246, 263, 276, 329, 353, 407, 462, 471, 499, 522, 556, 618, 655, 688, 703, 774, 784, 794, 816, 839, 894, 908, 941, 948, 963, 978, 999, 1035, 1052, 1092, 1102, 1131, 1137, 1138, 1148, 1167, 1184, 1198, 1210, 1226, 1238, 1241, 1249, 1307, 1331, 1341, 1346, 1365, 1374, 1388, 1414, 1424, 1447, 1474, 1480, 1482, 1494, 1501, 1504, 1512, 1518, 1532, 1611, 1774, 2955, 3002, 3020, 3035, 3039, 3047, 3062, 3064, 3101, 3109, 3140, 3262, 3312, 3488, 3510, 3683
Zero-point energy: 711 kJ/mol
Entropy at 298.15 K (vibrations below 60 cm^-1 counted as 60): 521.9 J/(mol K)
Rotational constants (GHz): 2.081, 0.184, 0.181

**FC(F)(F)c1ccc(-c2ccccc2)cn1, C12H8F3N**

Frequencies (harmonic, cm-1): 28, 48, 70, 86, 142, 193, 228, 264, 341, 402, 410, 415, 430, 445, 506, 549, 586, 610, 626, 642, 662, 710, 746, 767, 799, 815, 860, 870, 935, 964, 991, 996, 1009, 1014, 1024, 1049, 1065, 1103, 1116, 1152, 1175, 1203, 1206, 1206, 1268, 1309, 1323, 1332, 1358, 1372, 1409, 1484, 1518, 1545, 1613, 1632, 1645, 1655, 3175, 3180, 3183, 3192, 3194, 3201, 3211, 3229
Zero-point energy: 457 kJ/mol
Entropy at 298.15 K (vibrations below 60 cm^-1 counted as 60): 468.0 J/(mol K)
Rotational constants (GHz): 1.929, 0.218, 0.206

**c1ccc(-c2cc3cccc(C4CC4)c3[nH]2)cc1, C17H15N**

Frequencies (harmonic, cm-1): 39, 44, 65, 78, 116, 146, 188, 240, 273, 291, 306, 358, 404, 410, 451, 488, 500, 545, 565, 601, 621, 630, 648, 677, 705, 722, 758, 766, 786, 803, 821, 828, 856, 863, 903, 911, 929, 936, 949, 974, 988, 1005, 1016, 1024, 1048, 1052, 1069, 1077, 1085, 1100, 1109, 1134, 1173, 1181, 1200, 1203, 1206, 1221, 1255, 1272, 1304, 1335, 1348, 1353, 1385, 1407, 1430, 1471, 1472, 1487, 1512, 1520, 1542, 1595, 1628, 1642, 1655, 1659, 3137, 3140, 3152, 3174, 3176, 3183, 3186, 3192, 3199, 3201, 3210, 3229, 3245, 3248, 3668
Zero-point energy: 716 kJ/mol
Entropy at 298.15 K (vibrations below 60 cm^-1 counted as 60): 500.7 J/(mol K)
Rotational constants (GHz): 0.867, 0.241, 0.195

**C[C@@H]1CC[C@@H]1C(=O)N[C@H]1CCC[C@](C#N)(C(F)(F)S)C1, C14H20F2N2OS**

Frequencies (harmonic, cm-1): 17, 34, 49, 54, 72, 104, 111, 127, 135, 157, 167, 200, 203, 230, 252, 258, 270, 289, 325, 336, 344, 359, 375, 419, 423, 431, 458, 465, 481, 507, 579, 604, 624, 644, 697, 721, 774, 796, 826, 832, 861, 864, 892, 898, 914, 924, 940, 965, 978, 980, 1007, 1014, 1024, 1068, 1082, 1096, 1102, 1115, 1121, 1139, 1156, 1167, 1191, 1204, 1224, 1225, 1232, 1243, 1246, 1264, 1278, 1288, 1306, 1333, 1348, 1357, 1366, 1373, 1382, 1391, 1403, 1418, 1422, 1484, 1487, 1490, 1499, 1500, 1505, 1508, 1509, 1552, 1735, 2285, 2718, 3029, 3031, 3042, 3052, 3059, 3060, 3062, 3075, 3079, 3082, 3096, 3103, 3109, 3110, 3116, 3118, 3120, 3143, 3628
Zero-point energy: 861 kJ/mol
Entropy at 298.15 K (vibrations below 60 cm^-1 counted as 60): 614.0 J/(mol K)
Rotational constants (GHz): 0.602, 0.162, 0.149